Vibrations, calculated (gas phase, harmonic)

O=Cc1cccnc1/N=C\c1ccccc1, C13H10N2O:

Vibrational wavenumbers, cm⁻¹: 24, 39, 60, 109, 130, 150, 195, 218, 287, 293, 408, 412, 438, 450, 472, 532, 557, 615, 625, 645, 695, 706, 765, 794, 811, 812, 858, 862, 880, 932, 979, 985, 992, 1003, 1011, 1017, 1031, 1050, 1076, 1106, 1110, 1176, 1190, 1205, 1220, 1250, 1273, 1304, 1328, 1358, 1404, 1434, 1458, 1487, 1493, 1532, 1612, 1628, 1629, 1649, 1701, 1742, 2997, 3106, 3175, 3176, 3187, 3198, 3200, 3208, 3214, 3218
Zero-point energy: 125.6 kcal/mol
Entropy at 298.15 K (vibrations below 60 cm^-1 counted as 60): 475.5 J/(mol K)
Rotational constants (GHz): 0.978, 0.345, 0.317

CC(C)(C)c1ccc(CO)o1, C9H14O2:

Vibrational wavenumbers, cm⁻¹: 38, 63, 109, 141, 176, 225, 255, 277, 287, 305, 323, 331, 360, 404, 454, 487, 581, 642, 705, 755, 806, 840, 856, 943, 949, 958, 966, 975, 994, 1034, 1050, 1054, 1056, 1158, 1196, 1231, 1248, 1262, 1275, 1321, 1365, 1391, 1398, 1407, 1419, 1428, 1485, 1494, 1496, 1502, 1508, 1509, 1525, 1610, 1659, 3028, 3032, 3032, 3036, 3108, 3110, 3114, 3115, 3121, 3124, 3128, 3258, 3270, 3839
Zero-point energy: 135.2 kcal/mol
Entropy at 298.15 K (vibrations below 60 cm^-1 counted as 60): 444.0 J/(mol K)
Rotational constants (GHz): 2.108, 0.677, 0.594